## Bond lengths and angles (computed, gas phase, atoms numbered as in the SMILES, hydrogens last)

### C=C[C@H]1CC[C@H](C(F)F)O1

| bond | length (Å) |
| --- | --- |
| C1=C2 | 1.330 |
| C2-C3 | 1.501 |
| C3-C4 | 1.528 |
| C4-C5 | 1.527 |
| C5-C6 | 1.529 |
| C6-C7 | 1.512 |
| C7-F8 | 1.359 |
| C7-F9 | 1.360 |
| C6-O10 | 1.423 |
| O10-C3 | 1.427 |

| angle | value (degrees) |
| --- | --- |
| C1-C2-C3 | 124.6 |
| C2-C3-C4 | 112.0 |
| C2-C3-O10 | 111.8 |
| C4-C3-O10 | 104.7 |
| C3-C4-C5 | 101.7 |
| C4-C5-C6 | 102.6 |
| C5-C6-C7 | 113.6 |
| C5-C6-O10 | 107.3 |
| C7-C6-O10 | 107.1 |
| C6-C7-F8 | 111.0 |
| C6-C7-F9 | 109.3 |
| F8-C7-F9 | 107.0 |
| C6-O10-C3 | 110.0 |

### C=C[C@H]1CC[C@@H](C(F)F)O1

| bond | length (Å) |
| --- | --- |
| C1=C2 | 1.330 |
| C2-C3 | 1.492 |
| C3-C4 | 1.526 |
| C4-C5 | 1.526 |
| C5-C6 | 1.532 |
| C6-C7 | 1.512 |
| C7-F8 | 1.358 |
| C7-F9 | 1.360 |
| C6-O10 | 1.421 |
| O10-C3 | 1.426 |

| angle | value (degrees) |
| --- | --- |
| C1-C2-C3 | 124.9 |
| C2-C3-C4 | 114.5 |
| C2-C3-O10 | 110.7 |
| C4-C3-O10 | 104.6 |
| C3-C4-C5 | 101.7 |
| C4-C5-C6 | 102.6 |
| C5-C6-C7 | 113.4 |
| C5-C6-O10 | 107.4 |
| C7-C6-O10 | 107.2 |
| C6-C7-F8 | 110.9 |
| C6-C7-F9 | 109.2 |
| F8-C7-F9 | 107.0 |
| C6-O10-C3 | 109.7 |

### CC[C@H]1CC[C@H](C(N)=O)C1=O

| bond | length (Å) |
| --- | --- |
| C1-C2 | 1.522 |
| C2-C3 | 1.519 |
| C3-C4 | 1.530 |
| C4-C5 | 1.532 |
| C5-C6 | 1.524 |
| C6-C7 | 1.522 |
| C7-N8 | 1.356 |
| C7=O9 | 1.215 |
| C6-C10 | 1.528 |
| C10=O11 | 1.211 |
| C10-C3 | 1.518 |

| angle | value (degrees) |
| --- | --- |
| C1-C2-C3 | 112.4 |
| C2-C3-C4 | 117.1 |
| C2-C3-C10 | 113.1 |
| C4-C3-C10 | 103.4 |
| C3-C4-C5 | 104.2 |
| C4-C5-C6 | 103.8 |
| C5-C6-C7 | 114.8 |
| C5-C6-C10 | 104.5 |
| C7-C6-C10 | 115.1 |
| C6-C7-N8 | 114.6 |
| C6-C7-O9 | 121.5 |
| N8-C7-O9 | 123.9 |
| C6-C10-O11 | 125.4 |
| C6-C10-C3 | 109.1 |

### CC[C@H]1CC[C@@H](C(N)=O)C1=O

| bond | length (Å) |
| --- | --- |
| C1-C2 | 1.524 |
| C2-C3 | 1.523 |
| C3-C4 | 1.530 |
| C4-C5 | 1.533 |
| C5-C6 | 1.525 |
| C6-C7 | 1.534 |
| C7-N8 | 1.356 |
| C7=O9 | 1.214 |
| C6-C10 | 1.529 |
| C10=O11 | 1.210 |
| C10-C3 | 1.519 |

| angle | value (degrees) |
| --- | --- |
| C1-C2-C3 | 113.9 |
| C2-C3-C4 | 118.6 |
| C2-C3-C10 | 113.2 |
| C4-C3-C10 | 103.0 |
| C3-C4-C5 | 103.9 |
| C4-C5-C6 | 103.9 |
| C5-C6-C7 | 112.6 |
| C5-C6-C10 | 104.4 |
| C7-C6-C10 | 110.0 |
| C6-C7-N8 | 113.8 |
| C6-C7-O9 | 122.4 |
| N8-C7-O9 | 123.8 |
| C6-C10-O11 | 124.8 |
| C6-C10-C3 | 109.1 |

### OCC/C=C\[C@H](O)c1ccccc1

| bond | length (Å) |
| --- | --- |
| O1-C2 | 1.424 |
| C2-C3 | 1.528 |
| C3-C4 | 1.498 |
| C4=C5 | 1.338 |
| C5-C6 | 1.513 |
| C6-O7 | 1.419 |
| C6-C8 | 1.509 |
| C8:C9 | 1.395 |
| C9:C10 | 1.388 |
| C10:C11 | 1.392 |
| C11:C12 | 1.389 |
| C12:C13 | 1.393 |
| C13:C8 | 1.390 |

| angle | value (degrees) |
| --- | --- |
| O1-C2-C3 | 111.9 |
| C2-C3-C4 | 110.6 |
| C3-C4-C5 | 125.4 |
| C4-C5-C6 | 124.7 |
| C5-C6-O7 | 111.3 |
| C5-C6-C8 | 110.8 |
| O7-C6-C8 | 108.9 |
| C6-C8-C9 | 118.9 |
| C6-C8-C13 | 121.7 |
| C9-C8-C13 | 119.3 |
| C8-C9-C10 | 120.6 |
| C9-C10-C11 | 120.0 |
| C10-C11-C12 | 119.6 |
| C11-C12-C13 | 120.5 |

### Nc1cccc(N[C@H](c2cc3ncnnc3nn2)[N+](=O)[O-])n1

| bond | length (Å) |
| --- | --- |
| N1-C2 | 1.379 |
| C2:C3 | 1.397 |
| C3:C4 | 1.386 |
| C4:C5 | 1.385 |
| C5:C6 | 1.394 |
| C6-N7 | 1.390 |
| N7-C8 | 1.394 |
| C8-C9 | 1.504 |
| C9:C10 | 1.370 |
| C10:C11 | 1.402 |
| C11:N12 | 1.359 |
| N12:C13 | 1.304 |
| C13:N14 | 1.378 |
| N14:N15 | 1.290 |
| N15:C16 | 1.367 |
| C16:N17 | 1.360 |
| N17:N18 | 1.294 |
| C8-N19 | 1.566 |
| N19=O20 | 1.211 |
| N19-O21 | 1.220 |
| C6:N22 | 1.330 |
| N22:C2 | 1.337 |
| N18:C9 | 1.366 |
| C16:C11 | 1.399 |

| angle | value (degrees) |
| --- | --- |
| N1-C2-C3 | 121.5 |
| N1-C2-N22 | 115.7 |
| C3-C2-N22 | 122.8 |
| C2-C3-C4 | 117.9 |
| C3-C4-C5 | 120.3 |
| C4-C5-C6 | 117.0 |
| C5-C6-N7 | 120.2 |
| C5-C6-N22 | 124.0 |
| N7-C6-N22 | 115.8 |
| C6-N7-C8 | 119.5 |
| N7-C8-C9 | 112.1 |
| N7-C8-N19 | 112.6 |
| C9-C8-N19 | 105.5 |
| C8-C9-C10 | 121.7 |